Calculated deprotonation enthalpies (isolated molecules, 298.15 K, from a machine-learned potential, ±0.02 eV)

C#CN1CCCCC1=O

{"ion_formed": "C#CN1CCC[CH-]C1=O", "atom": "C", "deprotonation_enthalpy_ev": 15.888}
{"ion_formed": "[C-]#CN1CCCCC1=O", "atom": "C", "deprotonation_enthalpy_ev": 16.256}

OCC(Br)CCl

{"ion_formed": "[O-]CC(Br)CCl", "atom": "O", "deprotonation_enthalpy_ev": 15.569}

N#CC(=O)CCC=O

{"ion_formed": "N#CC(=O)[CH-]CC=O", "atom": "C", "deprotonation_enthalpy_ev": 14.473}
{"ion_formed": "N#CC(=O)C[CH-]C=O", "atom": "C", "deprotonation_enthalpy_ev": 14.993}